## Geometry, calculated (gas phase, Å, at the energy minimum)

### N#C[C@H]1CCCN[C@@H]1S(N)(=O)=O, C6H11N3O2S

23
C6H11N3O2S
H -1.7150 -1.3099 -0.5610
C -1.4806 0.6198 -1.4847
N 1.8930 2.4647 -1.6897
H 2.2393 -1.2812 2.8105
O 0.7489 -2.6026 1.2681
H -1.6011 0.9780 0.6335
H -2.5538 0.7401 -1.6286
C 0.8492 -0.3542 -0.0209
N 0.3082 -0.9925 -1.1791
H 0.7145 1.5138 1.0371
N 1.5148 -0.6139 2.5859
S 0.4237 -1.2321 1.5182
H -1.2271 2.4224 -0.3067
C -1.1369 -0.8546 -1.3735
H -1.3859 -1.3756 -2.2957
C -1.0437 1.3521 -0.2232
C 0.4527 1.1285 0.0504
O -0.8763 -0.8525 1.9834
H 1.0496 -0.2554 3.4076
H -0.9748 1.0390 -2.3564
C 1.2633 1.8678 -0.9253
H 1.9368 -0.4425 -0.0380
H 0.6011 -1.9590 -1.2117

Rotational constants (GHz): 1.315, 0.686, 0.588

### N#C[C@H]1CCCNCC1, C7H12N2

21
C7H12N2
C -1.3467 -1.0813 -0.0713
H -1.2881 -0.7511 -2.1786
H -2.1059 -0.2961 0.0535
H 0.0703 -1.6858 -1.5558
C -0.4429 1.6439 -1.1657
H 2.0221 0.3205 1.6904
H 1.1810 1.7726 1.1859
H -1.8747 -2.0286 -0.1804
H -0.0376 0.0625 2.7205
C -0.1254 0.1429 1.6374
C 1.1935 0.6861 1.0827
C 0.3310 0.4122 -1.3627
H -0.9611 -1.6975 1.8143
H 1.8526 -0.7171 -0.4095
N -0.4803 -1.1711 1.1003
C 1.4996 0.3128 -0.3665
H 2.3143 0.9472 -0.7171
H -0.9269 0.8641 1.4378
C -0.5749 -0.8293 -1.3559
N -1.0571 2.6091 -0.9938
H 0.7574 0.4839 -2.3654

Rotational constants (GHz): 2.085, 1.567, 1.338

### N#C[C@H]1CCCO[C@H]1CNc1ccccc1, C13H16N2O

32
C13H16N2O
H -1.5497 1.8874 3.1336
H 2.9100 -0.6597 -0.8975
H 0.4620 -0.0550 -1.0374
C 1.1189 -2.1934 -2.3441
C 2.6145 -1.6084 -0.4434
H -1.6830 3.8029 -1.4099
H 3.4309 -1.9333 0.1997
C -1.6549 3.3919 -0.4102
C -1.3549 1.4750 1.0337
C 1.3529 -1.3478 0.3896
H -2.0752 5.2674 0.5497
C -1.1402 -0.8415 0.1851
H 3.1867 -2.7448 -2.1910
H -1.3983 -1.8095 0.6130
C -1.8759 4.2147 0.6846
O -0.0178 -1.9997 -1.5146
C 1.0192 -2.5116 1.2174
H -1.2299 1.4191 -1.1196
N -1.0639 0.1319 1.2517
C -1.3960 2.0334 -0.2466
C -1.5806 2.3097 2.1368
H 1.3411 -1.2596 -2.8767
C 0.1857 -0.9981 -0.5453
C -1.8381 3.6589 1.9619
N 0.7476 -3.4242 1.8743
H 0.8309 -2.9466 -3.0732
H 2.1172 -3.6053 -1.0848
H -2.0113 4.2811 2.8288
H 1.5063 -0.5060 1.0656
H -1.3657 -0.2069 2.1479
H -1.9127 -0.5899 -0.5458
C 2.3242 -2.6321 -1.5333

Rotational constants (GHz): 1.125, 0.277, 0.248

### N#C[C@H]1CCN(C(=O)[C@@]2(CO)CCN[C@H](S)C2)S1, C11H17N3O2S2

35
C11H17N3O2S2
C 1.5261 -0.2104 -1.1096
H -1.3143 3.1021 3.4590
C 0.3923 1.0339 4.5484
O -1.3703 1.8325 -1.0290
C 0.0220 -2.7042 -0.7028
H -0.5248 -1.2207 0.6806
H -1.8774 2.5921 1.1946
H 0.0418 -0.8634 -3.1578
C -0.6359 -1.3634 -0.3940
N 1.4543 -2.5799 -0.5925
H -1.4537 -2.5204 -2.6429
N -0.1562 1.4922 0.8018
C -0.4968 2.6739 2.8816
H 1.8044 -1.8134 -2.5424
H -2.2387 0.5407 -2.4012
C 2.0337 -1.5937 -1.4937
H 1.8988 -3.4790 -0.7127
H -0.4554 3.5830 0.9009
S -0.5461 -3.4487 -2.3152
H -1.6997 -1.4041 -0.6232
C -0.4468 -0.0725 -2.5966
C -0.0122 -0.1523 -1.1199
H 3.1158 -1.6253 -1.3783
C -0.2590 1.2096 3.2584
H -0.1123 0.8881 -2.9956
O -1.8336 -0.2399 -2.7952
H -1.1864 0.6357 3.2387
H 0.4123 3.2324 3.0941
H 1.9339 0.0270 -0.1281
N 0.9126 0.9047 5.5728
S 0.8260 0.6356 1.9190
H -0.2987 -3.4209 0.0494
C -0.5591 1.1138 -0.4519
H 1.9137 0.5373 -1.8062
C -0.8102 2.6778 1.3894

Rotational constants (GHz): 0.620, 0.220, 0.185

### N#C[C@H]1CCN(C(=O)[C@@]2(CO)CCN[C@@H](S)C2)S1, C11H17N3O2S2

35
C11H17N3O2S2
H 2.7870 0.1415 -1.9742
C 1.4911 -2.1034 -1.3886
H 3.4599 0.3861 -0.3762
H 2.5279 -1.6877 0.2948
O -1.9293 1.3233 -1.0535
C 0.1178 -1.5360 -1.0134
H -0.8442 0.1496 4.2400
H -3.5844 0.5957 1.1119
H -0.6492 -1.9530 -1.6714
C -2.4881 0.8743 2.9761
C 0.0028 0.3733 -2.5968
O 0.0894 1.7535 -2.8541
C -1.1757 0.5735 -0.4437
H -2.8216 1.7823 3.4750
H 0.8373 -0.0870 -3.1221
H -0.7114 2.1301 -2.4735
C -1.0078 0.5909 3.2590
H 1.3420 1.7056 -0.7376
H 1.6651 -1.9800 -2.4577
S -0.6177 -0.6478 1.9982
C -0.1755 1.7824 3.0960
N 0.4638 2.7318 2.9279
C -2.6338 0.9951 1.4590
H -3.0595 0.0308 3.3564
N -1.5108 0.2550 0.8508
C 1.3249 0.6513 -0.4617
H 2.6925 -4.1262 -1.4209
H -2.5583 2.0266 1.1228
H -0.9214 -0.0457 -3.0047
C 0.0817 0.0031 -1.1015
N 2.6039 -1.4815 -0.6963
S 1.4382 -3.8791 -1.0270
C 2.6099 -0.0343 -0.9116
H -0.1105 -1.8876 -0.0060
H 1.2642 0.5934 0.6248

Rotational constants (GHz): 0.494, 0.260, 0.224

### N#C[C@H]1CCN(C=O)[C@H]1NO, C6H9N3O2

20
C6H9N3O2
H 1.4799 1.7502 1.5638
H -0.9467 -2.2551 -0.6316
H 1.4413 -2.2282 -0.3265
H 0.8950 -0.5223 -1.9505
N 0.1148 1.8387 0.2639
C 0.9099 -1.3557 0.0439
C -2.3868 0.1319 0.3349
H -0.8767 -1.9982 1.1200
C -0.5921 -1.5850 0.1546
C 2.2795 0.5393 -0.8281
N 3.3048 1.0621 -0.7190
O 0.6154 1.3334 1.5094
N -1.1418 -0.2468 -0.0198
H -0.6463 1.1740 -1.4805
O -2.8202 1.2609 0.1847
H -0.7634 2.2887 0.5051
H -2.9797 -0.6785 0.7826
H 1.3173 -1.0664 1.0079
C -0.2103 0.7223 -0.5891
C 1.0060 -0.1652 -0.9259

Rotational constants (GHz): 1.969, 0.906, 0.739